Deprotonation enthalpies (calculated, isolated molecules, 298.15 K, ±2 kJ/mol)

COC(=O)CNC(=O)NCF

ion formed,atom,deprotonation enthalpy (kJ/mol)
COC(=O)C[N-]C(=O)NCF,N,1467
COC(=O)CNC(=O)[N-]CF,N,1474
COC(=O)[CH-]NC(=O)NCF,C,1483

CC(=O)OCCCCCBr

ion formed,atom,deprotonation enthalpy (kJ/mol)
[CH2-]C(=O)OCCCCCBr,C,1528

CSCC(=O)Nc1cccc(C(C)C)c1

ion formed,atom,deprotonation enthalpy (kJ/mol)
CSCC(=O)[N-]c1cccc(C(C)C)c1,N,1449
CS[CH-]C(=O)Nc1cccc(C(C)C)c1,C,1485

CC(C)C1CC(C(F)(F)F)OC1=O

ion formed,atom,deprotonation enthalpy (kJ/mol)
CC(C)[C-]1CC(C(F)(F)F)OC1=O,C,1498